Reaction energies, calculated (gas phase, 298.15 K, ±0.02 to 0.05 eV)

reaction	type	ΔH (eV)
CC(C)c1ccc2c(S(C)(=O)=O)c[nH]c2c1 + chlorine, ClCl = CC(CCl)c1ccc2c(S(C)(=O)=O)c[nH]c2c1 + hydrogen chloride, Cl	chlorination of a saturated carbon	-1.244
CC(C)c1ccc2c(S(C)(=O)=O)c[nH]c2c1 + nitric acid, O[N+](=O)[O-] = CC(C)c1ccc2c(S(C)(=O)=O)c([N+](=O)[O-])[nH]c2c1 + water, O	nitration of the aromatic ring with nitric acid	-0.999
CC(C)c1ccc2c(S(C)(=O)=O)c[nH]c2c1 + chlorine, ClCl = CC(C)c1cc(Cl)c2c(S(C)(=O)=O)c[nH]c2c1 + hydrogen chloride, Cl	chlorination of the aromatic ring	-1.171
CC(C)c1ccc2c(S(C)(=O)=O)c[nH]c2c1 + chlorine, ClCl = CC(C)(Cl)c1ccc2c(S(C)(=O)=O)c[nH]c2c1 + hydrogen chloride, Cl	chlorination of a saturated carbon	-1.347
CC(C)c1ccc2c(S(C)(=O)=O)c[nH]c2c1 + nitric acid, O[N+](=O)[O-] = CC(C)c1cc([N+](=O)[O-])c2c(S(C)(=O)=O)c[nH]c2c1 + water, O	nitration of the aromatic ring with nitric acid	-1.133
CC(C)c1ccc2c(S(C)(=O)=O)c[nH]c2c1 + chlorine, ClCl = CC(C)c1ccc2c(S(C)(=O)=O)c[nH]c2c1Cl + hydrogen chloride, Cl	chlorination of the aromatic ring	-1.290
CC(C)c1ccc2c(S(C)(=O)=O)c[nH]c2c1 + methane, C = ethane, CC + CCc1ccc2c(S(C)(=O)=O)c[nH]c2c1	exchange of groups with methane	0.168
CS(=O)(=O)CCN + chlorine, ClCl = NCCS(=O)(=O)CCl + hydrogen chloride, Cl	chlorination of a saturated carbon	-0.987
CS(=O)(=O)CCN + methane, C = ethylamine, CCN + dimethyl sulfone, CS(C)(=O)=O	exchange of groups with methane	0.163
CS(=O)(=O)CCN + methane, C = CCS(C)(=O)=O + methylamine, CN	exchange of groups with methane	0.210
CS(=O)(=O)CCN + chlorine, ClCl = CS(=O)(=O)CC(N)Cl + hydrogen chloride, Cl	chlorination of a saturated carbon	-1.476
Nc1ccc(Oc2ccccc2)s1 + nitric acid, O[N+](=O)[O-] = Nc1ccc(Oc2ccc([N+](=O)[O-])cc2)s1 + water, O	nitration of the aromatic ring with nitric acid	-1.353
Nc1ccc(Oc2ccccc2)s1 + chlorine, ClCl = Nc1sc(Oc2ccccc2)cc1Cl + hydrogen chloride, Cl	chlorination of the aromatic ring	-1.252
Nc1ccc(Oc2ccccc2)s1 + chlorine, ClCl = Nc1ccc(Oc2cccc(Cl)c2)s1 + hydrogen chloride, Cl	chlorination of the aromatic ring	-1.272
Nc1ccc(Oc2ccccc2)s1 + nitric acid, O[N+](=O)[O-] = Nc1ccc(Oc2ccccc2[N+](=O)[O-])s1 + water, O	nitration of the aromatic ring with nitric acid	-1.057
O=[N+]([O-])CNCO = O=CNC[N+](=O)[O-] + hydrogen, [H][H]	loss of hydrogen from the alcohol	0.254
O=[N+]([O-])CNCO + chlorine, ClCl = O=[N+]([O-])C(Cl)NCO + hydrogen chloride, Cl	chlorination of a saturated carbon	-1.072
O=[N+]([O-])CNCO + 3 hydrogen, [H][H] = NCNCO + 2 water, O	reduction of the nitro group with hydrogen	-4.415
O=[N+]([O-])CNCO + chlorine, ClCl = O=[N+]([O-])CNC(O)Cl + hydrogen chloride, Cl	chlorination of a saturated carbon	-1.376
FC(F)(F)c1ccc([SiH2]OCC2CCC2)cc1 + hydrogen, [H][H] = CCC(C)CO[SiH2]c1ccc(C(F)(F)F)cc1	opening of the four-membered ring with hydrogen	-1.516
FC(F)(F)c1ccc([SiH2]OCC2CCC2)cc1 + methane, C = methylcyclobutane, CC1CCC1 + CO[SiH2]c1ccc(C(F)(F)F)cc1	exchange of groups with methane	0.279
FC(F)(F)c1ccc([SiH2]OCC2CCC2)cc1 + chlorine, ClCl = FC(F)(F)c1ccc([SiH2]OC(Cl)C2CCC2)cc1 + hydrogen chloride, Cl	chlorination of a saturated carbon	-1.494
FC(F)(F)c1ccc([SiH2]OCC2CCC2)cc1 + methane, C = Cc1ccc([SiH2]OCC2CCC2)cc1 + fluoroform, FC(F)F	exchange of groups with methane	0.210
FC(F)(F)c1ccc([SiH2]OCC2CCC2)cc1 + nitric acid, O[N+](=O)[O-] = O=[N+]([O-])c1cc(C(F)(F)F)ccc1[SiH2]OCC1CCC1 + water, O	nitration of the aromatic ring with nitric acid	-1.318
FC(F)(F)c1ccc([SiH2]OCC2CCC2)cc1 + chlorine, ClCl = FC(F)(F)c1ccc([SiH2]OCC2CCC2)c(Cl)c1 + hydrogen chloride, Cl	chlorination of the aromatic ring	-1.292
FC(F)(F)c1ccc([SiH2]OCC2CCC2)cc1 + chlorine, ClCl = FC(F)(F)c1ccc([SiH2]OCC2CCC2Cl)cc1 + hydrogen chloride, Cl	chlorination of a saturated carbon	-1.453
FC(F)(F)c1ccc([SiH2]OCC2CCC2)cc1 + chlorine, ClCl = FC(F)(F)c1ccc([SiH2]OCC2CCC2)cc1Cl + hydrogen chloride, Cl	chlorination of the aromatic ring	-1.140
O=C(CC(F)F)ON=Cc1ccccc1 + chlorine, ClCl = O=C(CC(F)F)ON=Cc1ccccc1Cl + hydrogen chloride, Cl	chlorination of the aromatic ring	-1.220
O=C(CC(F)F)ON=Cc1ccccc1 + methane, C = CCC(=O)ON=Cc1ccccc1 + FCF	exchange of groups with methane	0.299
O=C(CC(F)F)ON=Cc1ccccc1 + chlorine, ClCl = O=C(CC(F)(F)Cl)ON=Cc1ccccc1 + hydrogen chloride, Cl	chlorination of a saturated carbon	-1.189
O=C(CC(F)F)ON=Cc1ccccc1 + hydrogen, [H][H] = O=C(CC(F)F)ONCc1ccccc1	hydrogenation of the C=N bond	-0.722
O=C(CC(F)F)ON=Cc1ccccc1 + nitric acid, O[N+](=O)[O-] = O=C(CC(F)F)ON=Cc1cccc([N+](=O)[O-])c1 + water, O	nitration of the aromatic ring with nitric acid	-1.271
O=C(CC(F)F)ON=Cc1ccccc1 + methane, C = CCC(F)F + O=CON=Cc1ccccc1	exchange of groups with methane	0.244
O=C(CC(F)F)ON=Cc1ccccc1 + chlorine, ClCl = O=C(CC(F)F)ON=Cc1cccc(Cl)c1 + hydrogen chloride, Cl	chlorination of the aromatic ring	-1.248
O=C(CC(F)F)ON=Cc1ccccc1 + nitric acid, O[N+](=O)[O-] = O=C(CC(F)F)ON=Cc1ccccc1[N+](=O)[O-] + water, O	nitration of the aromatic ring with nitric acid	-1.110
Oc1cc(Br)on1 + nitric acid, O[N+](=O)[O-] = O=[N+]([O-])c1c(O)noc1Br + water, O	nitration of the aromatic ring with nitric acid	-0.987
Oc1cc(Br)on1 + hydrogen chloride, Cl = Oc1cc(Cl)on1 + hydrogen bromide, Br	exchange of bromine for chlorine	0.031
Oc1cc(Br)on1 + chlorine, ClCl = Oc1noc(Br)c1Cl + hydrogen chloride, Cl	chlorination of the aromatic ring	-1.009
OC=Cc1ccccc1 + water, O = OCC(O)c1ccccc1	addition of water to the C=C bond	-0.247
OC=Cc1ccccc1 + methane, C = vinyl alcohol, C=CO + toluene, Cc1ccccc1	exchange of groups with methane	0.264
OC=Cc1ccccc1 + nitric acid, O[N+](=O)[O-] = O=[N+]([O-])c1cccc(C=CO)c1 + water, O	nitration of the aromatic ring with nitric acid	-1.305
OC=Cc1ccccc1 + chlorine, ClCl = OC=Cc1ccccc1Cl + hydrogen chloride, Cl	chlorination of the aromatic ring	-1.268
OC=Cc1ccccc1 + 1,3-butadiene, C=CC=C = OC1CC=CCC1c1ccccc1	Diels-Alder reaction with 1,3-butadiene	-1.605
OC=Cc1ccccc1 + bromine, BrBr = OC(Br)C(Br)c1ccccc1	addition of bromine to the C=C bond	-1.061
OC=Cc1ccccc1 + chlorine, ClCl = OC=Cc1cccc(Cl)c1 + hydrogen chloride, Cl	chlorination of the aromatic ring	-1.274
OC=Cc1ccccc1 + hydrogen bromide, Br = OC(Br)Cc1ccccc1	addition of hydrogen bromide to the C=C bond	-0.655
OB(O)c1cocc1F + chlorine, ClCl = OB(O)c1c(F)coc1Cl + hydrogen chloride, Cl	chlorination of the aromatic ring	-0.934
OB(O)c1cocc1F + chlorine, ClCl = OB(O)c1coc(Cl)c1F + hydrogen chloride, Cl	chlorination of the aromatic ring	-0.906
OB(O)c1cocc1F + nitric acid, O[N+](=O)[O-] = O=[N+]([O-])c1occ(B(O)O)c1F + water, O	nitration of the aromatic ring with nitric acid	-0.810
OB(O)c1cocc1F + nitric acid, O[N+](=O)[O-] = O=[N+]([O-])c1occ(F)c1B(O)O + water, O	nitration of the aromatic ring with nitric acid	-1.071
CSCOC(=O)OCCF + methane, C = CCF + COC(=O)OCSC	exchange of groups with methane	0.124
CSCOC(=O)OCCF + chlorine, ClCl = CSCOC(=O)OC(Cl)CF + hydrogen chloride, Cl	chlorination of a saturated carbon	-1.281
CSCOC(=O)OCCF + chlorine, ClCl = CSC(Cl)OC(=O)OCCF + hydrogen chloride, Cl	chlorination of a saturated carbon	-1.229
CSCOC(=O)OCCF + water, O = CSCO + O=C(O)OCCF	hydrolysis of the C(=O)-O bond	0.037
CSCOC(=O)OCCF + methane, C = CCOC(=O)OCSC + fluoromethane, CF	exchange of groups with methane	0.155
CSCOC(=O)OCCF + hydrogen peroxide, OO = CS(=O)COC(=O)OCCF + water, O	oxidation of the sulfur atom with hydrogen peroxide	-2.158
CSCOC(=O)OCCF + water, O = CSCOC(=O)O + OCCF	hydrolysis of the C(=O)-O bond	0.090
C#CCC(N)Cc1ccccc1 + chlorine, ClCl = C#CCC(N)C(Cl)c1ccccc1 + hydrogen chloride, Cl	chlorination of a saturated carbon	-1.306
C#CCC(N)Cc1ccccc1 + methane, C = ethylacetylene, C#CCC + NCCc1ccccc1	exchange of groups with methane	0.310
C#CCC(N)Cc1ccccc1 + nitric acid, O[N+](=O)[O-] = C#CCC(N)Cc1ccccc1[N+](=O)[O-] + water, O	nitration of the aromatic ring with nitric acid	-1.210
C#CCC(N)Cc1ccccc1 + chlorine, ClCl = C#CCC(N)Cc1ccc(Cl)cc1 + hydrogen chloride, Cl	chlorination of the aromatic ring	-1.275
C#CCC(N)Cc1ccccc1 + hydrogen, [H][H] = C=CCC(N)Cc1ccccc1	hydrogenation of the C#C bond to C=C	-1.727
C#CCC(N)Cc1ccccc1 + methane, C = C#CCC(C)N + toluene, Cc1ccccc1	exchange of groups with methane	0.161
C#CCC(N)Cc1ccccc1 + nitric acid, O[N+](=O)[O-] = C#CCC(N)Cc1ccc([N+](=O)[O-])cc1 + water, O	nitration of the aromatic ring with nitric acid	-1.334
C#CCC(N)Cc1ccccc1 + chlorine, ClCl = C#CCC(N)Cc1cccc(Cl)c1 + hydrogen chloride, Cl	chlorination of the aromatic ring	-1.279